Reaction thermochemistry, calculated (gas phase, 298.15 K, ±3 kJ/mol)

| reaction | reaction enthalpy (kJ/mol) | Gibbs energy of reaction (kJ/mol) | log10 K |
| --- | --- | --- | --- |
| COC(=O)c1nnsn1 + O (water) = CO (methanol) + O=C(O)c1nnsn1 | 23.7 | 19.8 | -3.5 |
| COC(=O)c1nnsn1 + ClCl (chlorine) = O=C(OCCl)c1nnsn1 + Cl (hydrogen chloride) | -113.4 | -110.5 | 19.4 |